Distorted molecules: calculated positions (Å) and forces (eV/Å, ±0.009); atoms in the order of the SMILES, hydrogens last

O=C(O)[C@@H](NC1CCC1)c1ccncc1:

Energy above the relaxed shape: 0.563 eV

{"atoms": ["O", "C", "O", "C", "N", "C", "C", "C", "C", "C", "C", "C", "N", "C", "C", "H", "H", "H", "H", "H", "H", "H", "H", "H", "H", "H", "H", "H", "H"],
 "positions": [[1.995, -2.485, 0.943], [1.438, -1.794, 0.057], [1.691, -1.92, -1.218], [0.425, -0.729, 0.422], [0.271, 0.201, -0.739], [1.242, 1.278, -0.72], [1.185, 2.36, 0.42], [1.636, 3.381, -0.649], [1.128, 2.373, -1.743], [-0.935, -1.409, 0.683], [-1.546, -2.251, -0.305], [-2.784, -2.734, -0.013], [-3.452, -2.547, 1.114], [-2.862, -1.774, 2.01], [-1.606, -1.186, 1.881], [1.176, -1.232, -1.651], [0.712, -0.245, 1.313], [-0.634, 0.56, -0.751], [2.253, 0.791, -0.711], [1.785, 2.253, 1.286], [0.175, 2.503, 0.691], [2.664, 3.508, -0.693], [1.142, 4.358, -0.598], [0.075, 2.554, -1.954], [1.71, 2.259, -2.643], [-1.036, -2.373, -1.247], [-3.292, -3.383, -0.743], [-3.366, -1.614, 2.969], [-1.206, -0.598, 2.629]],
 "forces": [[-1.58, 1.822, -2.564], [1.856, -1.734, 3.648], [0.487, -0.701, -0.519], [-1.731, -0.578, -1.841], [1.776, -1.112, 0.48], [1.035, -0.862, 1.507], [0.74, -0.405, -1.558], [-2.479, -0.136, -0.235], [0.092, 0.74, 0.265], [0.304, -0.248, -0.682], [1.521, 2.015, 1.293], [-0.926, -1.551, -1.472], [-0.237, 0.364, 0.59], [-0.023, 0.256, 1.454], [-0.647, -1.346, -2.398], [-0.428, 0.569, -0.382], [0.594, 0.635, 1.05], [-1.798, 0.686, -0.026], [-0.683, 0.547, -0.16], [0.59, -0.235, 0.799], [-1.219, 0.313, 0.364], [1.909, 0.16, 0.001], [0.202, -0.259, -0.166], [0.013, 0.073, -0.222], [-0.02, 0.074, -0.365], [-0.172, -0.359, -0.131], [0.25, 0.366, 0.303], [-0.159, -0.171, -0.461], [0.731, 1.075, 1.427]]}

Bond to hydrogen, length, relaxed length, force on H away from its neighbour:
O3–H16 0.962 0.977 0.808
C4–H17 1.054 1.093 1.341
N5–H18 0.974 1.013 1.924
C6–H19 1.122 1.093 -0.854
C7–H20 1.059 1.087 1.011
C7–H21 1.055 1.090 1.302
C8–H22 1.037 1.089 1.912
C8–H23 1.096 1.086 -0.330
C9–H24 1.089 1.091 0.043
C9–H25 1.078 1.087 0.286
C11–H26 1.078 1.081 0.074
C12–H27 1.101 1.082 -0.532
C14–H28 1.095 1.082 -0.356
C15–H29 1.032 1.081 1.930

CC#C/C(C)=N\O:

Energy above the relaxed shape: 2.920 eV

{"atoms": ["C", "C", "C", "C", "C", "N", "O", "H", "H", "H", "H", "H", "H", "H"],
 "positions": [[-2.517, -1.195, -0.564], [-1.251, -0.505, -0.247], [-0.095, -0.031, -0.051], [1.048, 0.53, 0.285], [1.184, 1.34, 1.297], [2.094, 0.419, -0.445], [1.879, -0.391, -1.683], [-3.53, -0.367, -0.633], [-2.791, -1.99, 0.148], [-2.753, -1.824, -1.445], [0.585, 2.178, 1.443], [0.849, 0.795, 2.349], [2.282, 1.667, 1.484], [2.656, -0.418, -2.185]],
 "forces": [[-3.718, 1.436, 0.071], [3.139, 0.606, -0.225], [-9.224, -4.069, -1.872], [2.566, -2.721, -6.169], [3.135, 3.278, 11.285], [2.231, -1.066, -2.98], [-2.966, 0.58, 2.938], [3.099, -2.283, 0.58], [0.222, 0.886, 0.703], [1.467, 0.957, -0.494], [-1.246, 1.61, -0.751], [0.974, 0.833, -2.3], [-1.859, -0.564, -0.472], [2.179, 0.52, -0.313]]}

Bond to hydrogen, length, relaxed length, force on H away from its neighbour:
C1–H8 1.310 1.089 -3.869
C1–H9 1.102 1.088 -0.240
C1–H10 1.108 1.088 -0.463
C5–H11 1.040 1.089 1.909
C5–H12 1.231 1.089 -2.599
C5–H13 1.161 1.087 -1.993
O7–H14 0.925 0.959 1.984

CC(=O)NCC(=O)OC(=O)CC#N:

Energy above the relaxed shape: 9.775 eV

{"atoms": ["C", "C", "O", "N", "C", "C", "O", "O", "C", "O", "C", "C", "N", "H", "H", "H", "H", "H", "H", "H", "H"],
 "positions": [[-2.326, 0.146, -1.666], [-1.01, 0.422, -1.424], [-0.632, 1.366, -0.605], [0.066, 0.007, -2.077], [1.394, 0.112, -1.549], [1.635, -0.003, -0.106], [2.588, 0.761, 0.359], [0.762, -1.199, 0.536], [0.627, -0.984, 1.662], [0.687, -2.101, 2.273], [0.58, 0.379, 2.345], [-0.186, 0.32, 3.781], [-0.679, 0.326, 4.647], [-2.89, 0.931, -2.085], [-2.9, -0.13, -0.709], [-2.535, -0.692, -2.663], [-0.344, -1.124, -2.532], [1.715, 0.954, -2.052], [1.944, -0.904, -2.159], [0.168, 1.214, 1.591], [1.577, 0.736, 2.411]],
 "forces": [[-5.693, -4.806, -2.544], [6.325, 6.537, 4.032], [-2.1, -2.093, -0.702], [-3.489, -7.928, -3.238], [-0.06, -5.042, -3.041], [3.963, 3.75, 0.821], [-5.535, -5.167, -1.081], [3.908, 3.527, -15.595], [-0.613, -3.524, 15.159], [-1.157, 2.928, 1.393], [-3.031, 1.186, 0.47], [17.433, 0.063, -31.061], [-15.561, 0.179, 27.397], [-0.182, 1.525, -0.181], [1.015, -0.016, -1.538], [0.804, 1.874, 3.336], [2.312, 4.084, 1.429], [1.76, 1.91, 0.106], [-1.067, 2.969, 2.05], [0.011, -1.932, 1.904], [0.959, -0.026, 0.883]]}

Bond to hydrogen, length, relaxed length, force on H away from its neighbour:
C1–H14 1.054 1.089 1.306
C1–H15 1.150 1.086 -1.783
C1–H16 1.319 1.087 -3.839
N4–H17 1.286 1.002 -4.834
C5–H18 1.032 1.088 2.054
C5–H19 1.306 1.090 -3.715
C11–H20 1.198 1.092 -2.548
C11–H21 1.061 1.087 0.947

O=C(C[C@@H]1CO1)[C@@H](O)c1ccncc1:

Energy above the relaxed shape: 10.614 eV

{"atoms": ["O", "C", "C", "C", "C", "O", "C", "O", "C", "C", "C", "N", "C", "C", "H", "H", "H", "H", "H", "H", "H", "H", "H", "H", "H"],
 "positions": [[1.684, -2.161, 1.247], [1.092, -1.049, 0.536], [1.686, 0.1, 0.274], [2.424, 0.02, -0.917], [2.549, 1.571, -1.808], [1.643, 0.359, -1.94], [-0.285, -1.445, -0.093], [-0.757, -2.794, 0.071], [-1.207, -0.508, 0.239], [-1.56, 0.695, -0.448], [-2.377, 1.699, -0.063], [-3.192, 1.471, 1.266], [-2.776, 0.378, 1.646], [-1.98, -0.517, 1.561], [2.579, 0.151, 1.097], [1.11, 0.99, 0.402], [3.023, -0.624, -1.263], [3.377, 1.779, -2.26], [1.969, 2.508, -1.402], [-0.095, -1.511, -1.153], [0.086, -3.026, 0.512], [-0.786, 0.912, -1.253], [-2.575, 2.662, -0.482], [-3.398, 0.201, 2.789], [-1.953, -1.501, 1.869]],
 "forces": [[-3.095, 6.224, -3.933], [-1.945, -13.672, 4.687], [5.93, 4.663, 5.324], [-2.13, 8.51, -1.463], [-7.277, -2.895, 6.364], [-0.926, 2.746, -4.717], [3.015, -2.779, -2.579], [1.883, 1.012, 1.795], [-6.754, 5.878, 4.566], [4.258, -0.471, -2.347], [-3.183, -0.523, 4.645], [1.912, 5.494, -7.763], [-10.806, 3.884, 11.285], [11.131, -9.417, -8.17], [-2.059, 0.1, -1.232], [-0.489, 0.478, -0.392], [5.234, -5.209, -0.937], [4.569, 0.079, -3.576], [1.132, -2.298, -0.437], [0.446, 1.166, -0.809], [-0.401, -1.627, 0.373], [-1.498, -0.096, 0.251], [0.244, 0.085, -0.568], [1.136, 0.057, -2.467], [-0.328, -1.389, 2.1]]}

Bond to hydrogen, length, relaxed length, force on H away from its neighbour:
C3–H15 1.215 1.089 -2.343
C3–H16 1.068 1.089 0.615
C4–H17 0.945 1.084 7.210
C5–H18 0.966 1.081 5.607
C5–H19 1.174 1.084 -2.544
C7–H20 1.079 1.095 0.802
O8–H21 0.979 0.969 0.208
C10–H22 1.138 1.082 -1.215
C11–H23 1.069 1.082 0.254
C13–H24 1.313 1.082 -2.693
C14–H25 1.031 1.080 1.944

C=C[C@@H](Br)C[S@](C)=O:

Energy above the relaxed shape: 0.278 eV

{"atoms": ["C", "C", "C", "Br", "C", "S", "C", "O", "H", "H", "H", "H", "H", "H", "H", "H", "H"],
 "positions": [[-2.786, -0.085, -0.446], [-1.818, -0.821, 0.097], [-0.817, -0.257, 1.042], [-0.941, -1.213, 2.755], [0.545, -0.415, 0.483], [0.808, 0.649, -0.93], [2.6, 0.539, -0.972], [0.467, 2.031, -0.514], [-2.891, 0.964, -0.204], [-3.484, -0.511, -1.15], [-1.711, -1.871, -0.152], [-1.043, 0.779, 1.278], [0.864, -1.407, 0.299], [1.308, -0.002, 1.311], [2.896, -0.5, -1.105], [2.933, 1.133, -1.82], [2.999, 0.949, -0.047]],
 "forces": [[-0.013, -0.02, -0.031], [-0.415, 0.044, 0.12], [-1.043, -0.324, -0.262], [0.083, 0.031, -0.081], [2.98, 2.184, 3.015], [-0.191, 0.196, -0.986], [-0.067, -0.081, 0.122], [0.028, -0.115, 0.219], [-0.01, 0.003, 0.011], [0.01, 0.009, -0.025], [0.016, 0.001, 0.0], [0.124, 0.005, -0.037], [-0.016, -1.109, -0.479], [-1.44, -0.803, -1.645], [0.011, -0.007, 0.001], [-0.061, -0.013, 0.015], [0.005, -0.001, 0.043]]}

Bond to hydrogen, length, relaxed length, force on H away from its neighbour:
C1–H9 1.082 1.082 0.006
C1–H10 1.079 1.079 0.006
C2–H11 1.084 1.084 0.001
C3–H12 1.086 1.086 -0.029
C5–H13 1.058 1.091 1.118
C5–H14 1.199 1.090 -2.328
C7–H15 1.088 1.088 0.010
C7–H16 1.088 1.088 -0.037
C7–H17 1.088 1.088 0.038

C=C[C@@H](C#N)C[C@@H](C=C)OC(F)(F)F:

Energy above the relaxed shape: 2.293 eV

{"atoms": ["C", "C", "C", "C", "N", "C", "C", "C", "C", "O", "C", "F", "F", "F", "H", "H", "H", "H", "H", "H", "H", "H", "H", "H"],
 "positions": [[-0.129, 0.98, -3.795], [-0.133, 0.08, -2.869], [0.349, 0.253, -1.445], [1.139, 1.543, -1.282], [1.585, 2.471, -1.184], [-0.711, 0.15, -0.347], [-0.18, 0.09, 1.065], [-1.319, 0.138, 1.996], [-1.72, -0.754, 2.856], [0.448, -1.254, 1.153], [1.681, -1.074, 1.763], [2.586, -0.401, 1.071], [1.661, -0.594, 2.909], [2.211, -2.287, 1.9], [-0.489, 0.788, -4.856], [0.33, 1.952, -3.628], [-0.689, -0.932, -3.012], [1.078, -0.63, -1.31], [-1.302, -0.805, -0.584], [-1.33, 0.985, -0.503], [0.497, 0.84, 1.256], [-1.825, 1.1, 1.996], [-2.51, -0.666, 3.616], [-1.179, -1.735, 2.902]],
 "forces": [[0.07, 1.591, -3.289], [-2.047, -3.156, 2.037], [2.741, -0.589, 0.09], [-10.198, -20.313, -2.295], [9.327, 19.064, 2.1], [-0.025, -1.839, -1.554], [-2.102, -3.502, -1.271], [-0.516, 2.225, 0.21], [0.378, -3.002, 1.525], [1.814, 2.276, 0.789], [0.25, -3.739, -2.902], [-0.219, 0.957, -1.121], [-1.009, 2.44, 3.973], [-0.089, -1.1, -0.358], [0.356, 0.175, 1.657], [-0.091, -0.127, -0.041], [1.225, 1.764, 0.091], [-0.784, 1.4, 0.085], [0.651, 1.372, 0.635], [-1.163, 1.022, 0.187], [1.716, 1.668, 0.436], [-0.005, 0.033, -0.136], [0.279, 0.404, -0.793], [-0.558, 0.976, -0.057]]}

Bond to hydrogen, length, relaxed length, force on H away from its neighbour:
C1–H15 1.137 1.080 -1.689
C1–H16 1.088 1.081 -0.158
C2–H17 1.163 1.083 -2.131
C3–H18 1.153 1.093 -1.558
C6–H19 1.148 1.091 -1.608
C6–H20 1.051 1.090 1.469
C7–H21 1.028 1.091 2.427
C8–H22 1.087 1.084 0.032
C9–H23 1.100 1.079 -0.716
C9–H24 1.121 1.080 -1.126